## Reaction enthalpies from bond strengths, calculated (gas phase, 298.15 K, bond dissociation enthalpies in kcal/mol, from a machine-learned potential, ±0.4 kcal/mol)

CC=CBr + chloromethane (CCl) -> CC(C)=CBr + hydrogen chloride (Cl)
Broken: C-H in CC=CBr 106.0, C-Cl in chloromethane (CCl) 83.6
Formed: C-C in CC(C)=CBr 97.5, H-Cl in hydrogen chloride (Cl) 103.0
ΔH = 189.6 - 200.5 = -10.9 kcal/mol

CC(C)NC(=O)O + hydrogen bromide (Br) -> CC(Br)NC(=O)O + methane (C)
Broken: C-C in CC(C)NC(=O)O 84.6, Br-H in hydrogen bromide (Br) 87.2
Formed: C-Br in CC(Br)NC(=O)O 66.2, C-H in methane (C) 104.7
ΔH = 171.8 - 170.9 = 0.9 kcal/mol